# Calculated geometry (gas phase, Å, at the energy minimum)

20
C6H8N2O4
O -0.8907 0.7790 -2.4807
H -0.2620 1.3004 0.7326
C 0.3239 0.3793 0.6896
H 1.2092 2.1110 -2.9153
C -1.1876 -1.4635 0.9909
C 0.1090 0.6523 -1.8128
H 1.3532 0.6069 0.9479
O 0.1928 0.7915 3.2522
O -0.6519 -1.1623 3.7157
H 1.5674 2.0803 -1.1745
H -1.0896 -2.1073 -1.0537
O -1.9297 -2.2135 1.5499
C 1.3500 1.4691 -2.0520
H 2.2068 0.8136 -2.2080
N -0.2405 -0.3131 2.9642
C 0.1696 -0.3383 -0.6619
C -1.0867 -1.1786 -0.4913
N -0.2172 -0.6197 1.5998
H 1.0423 -0.9790 -0.8049
H -1.9683 -0.6081 -0.7877

Structure: CC(=O)[C@@H]1CC(=O)N([N+](=O)[O-])C1

13
C6H6O
C 0.2384 -0.6581 -0.3148
H 2.0505 0.5655 -0.4770
H -0.6666 1.9651 -0.2132
O 1.5954 -2.1963 0.9427
C 0.4051 1.8591 -0.3069
H 0.5349 -1.2814 -1.1599
H -3.4656 -0.3251 -0.1154
C -2.4094 -0.4128 -0.1792
H 0.2293 -1.0447 1.8796
H 1.0037 2.7566 -0.3478
C -1.2126 -0.5170 -0.2721
C 0.7210 -1.3711 0.9478
C 0.9757 0.6601 -0.3837

Structure: C#C[C@@H](C=C)C=O

35
C14H18O2S
H -0.0697 1.0966 4.5003
S -2.2684 -0.1094 0.3188
C 0.5240 1.9118 -1.7781
H 0.3333 -1.4701 -0.2564
C 0.6977 -1.2339 -2.3572
O -3.0295 -1.2724 -0.0421
C -0.2444 -1.2205 -1.1520
H 0.4536 -1.2449 5.0920
C -0.3618 0.2932 3.8395
C -0.0536 1.2721 -0.5400
C -0.9705 0.1006 -0.9045
C -1.4181 -0.4673 1.8256
H -0.6159 2.0235 0.0147
H 1.0767 -2.2528 -2.4560
C -1.0408 0.5798 2.6611
H 2.6827 -0.5943 -2.9098
C -0.0709 -1.0261 4.1726
H 0.1322 -1.0234 -3.2692
C 1.4925 1.1471 -2.6341
H 2.5738 2.1161 -0.9621
C 1.9686 2.3279 -1.8332
O -2.9184 1.1616 0.4754
H -0.9926 -2.0025 -1.2812
H -1.4805 -2.5833 1.5023
H 0.7409 0.9117 0.1164
H -1.3007 1.5940 2.3952
H 1.3926 1.3088 -3.6998
H 2.2215 3.2397 -2.3523
H -1.5726 0.3679 -1.7809
H -0.2517 -3.0907 3.6080
C 1.8745 -0.2625 -2.2556
H 2.2772 -0.2866 -1.2399
C -1.1435 -1.7912 2.1556
C -0.4646 -2.0667 3.3365
H -0.1737 2.5460 -2.3096

Structure: O=S(=O)(c1ccccc1)[C@@H]1CCC[C@@H]2C[C@@H]2C1

35
C14H18O2S
C 0.0955 2.2461 0.1834
C 0.9019 -2.9504 0.0630
H -3.7525 1.6214 0.9074
C 0.4489 0.8817 -0.3351
C -2.1759 0.7331 -0.2413
H -0.4758 2.8291 -0.5276
C 2.1433 -3.5337 0.2818
O -1.8614 -2.2710 -0.8890
H 1.2884 0.4416 0.2047
C 3.1872 -3.3049 -0.6111
C -0.8124 0.0061 -0.1358
H -2.6733 0.6163 1.8432
S -0.8380 -1.3521 -1.3035
H -2.3314 2.8890 2.5648
H 1.5779 -1.2764 -2.8132
H 1.6399 2.8020 1.7140
C 0.7261 -2.1317 -1.0492
O -0.8519 -0.8090 -2.6334
C 0.7219 3.1171 1.2388
C 1.7583 -1.9021 -1.9511
H -0.2531 1.4202 2.1544
H -2.1494 3.4803 0.9169
H 4.1509 -3.7624 -0.4384
H 0.6296 4.1841 1.0949
C -1.9579 2.6278 1.5727
C 2.9944 -2.4990 -1.7282
H 0.7174 0.9186 -1.3918
H -2.1390 1.4590 -1.0540
H -0.7649 -0.4952 0.8343
C -0.4966 2.2915 1.5536
H 3.8041 -2.3348 -2.4246
H 2.2942 -4.1719 1.1405
C -2.6991 1.3802 1.0603
H 0.0707 -3.1373 0.7285
H -2.9181 -0.0130 -0.5302

Structure: O=S(=O)(c1ccccc1)[C@@H]1CCC[C@@H]2C[C@H]2C1

40
C15H17F5O2S
C -0.4998 0.4970 0.0578
H 1.9162 2.6690 1.5902
H -3.2769 -0.6951 1.3612
S -0.3285 2.0270 1.0681
C 1.9509 0.0617 2.0694
H -3.0697 1.4035 0.2498
C 1.4560 2.1246 0.7686
H -2.1828 3.8333 -1.8924
H 1.0184 0.0388 2.6221
F -0.2873 -0.0642 -2.9742
C 0.8098 -1.4900 -0.3912
C 3.0677 -0.3694 2.6555
H 3.0608 -0.7561 3.6644
H -3.6951 0.4376 -1.0750
H 0.4798 -1.7518 -1.3950
C 2.1002 -2.2416 -0.2109
O -2.4211 2.9680 -1.5345
C -2.8649 0.5382 -0.3796
C -1.3174 2.2130 -1.6192
F -2.3843 0.3170 -3.2235
H 4.0191 -0.3459 2.1380
C -0.2730 -1.9022 0.6250
F -1.7264 -1.3810 -2.0815
H 1.2052 0.4508 -1.2850
H 2.5265 -2.1844 0.7869
C -1.4588 -0.0944 -2.3439
F 3.0347 -1.7856 -1.0938
H -0.8629 -2.7347 0.2461
H -2.8452 -1.6143 -0.0667
O -0.2844 2.6010 -2.0972
H 1.6394 2.6425 -0.1724
C -2.6278 -0.7053 0.4880
C -1.1399 -0.6499 0.8890
C -1.5247 0.7937 -1.0908
H -1.0664 -0.3850 1.9412
H 0.1933 -2.2351 1.5539
H 2.9225 0.6195 0.2719
C 1.9160 0.6654 0.6942
C 0.9267 0.0425 -0.3156
F 1.8941 -3.5578 -0.4990

Structure: C=C[C@@H]1CS[C@@]23[C@@H](CC[C@]2(C(=O)O)C(F)(F)F)C[C@H](C(F)F)[C@H]13

40
C15H17F5O2S
C -2.0295 1.0694 0.8468
H -1.9736 -0.8477 0.2246
H -2.6159 0.6455 -2.2917
C -1.7080 -1.3573 -2.1503
H -2.2055 -2.3203 -2.0942
H 2.6533 0.6958 -1.7322
C 3.5276 1.0302 2.0273
C 0.2612 0.7808 0.4617
F 1.9712 -1.6764 -1.6011
H -3.6397 -0.5361 -1.4622
C -0.4014 0.0963 -0.7461
C 0.7760 -1.9079 -2.1481
C -0.3883 -1.3782 -1.2893
H 3.8135 -0.0125 1.9814
C 1.9133 1.2477 -1.1612
H -1.9898 2.1214 0.5652
C -0.7312 0.6803 1.6271
F 0.8112 -1.4464 -3.3913
H 2.1026 -0.3514 0.3332
C -0.4082 1.5993 2.7738
C -1.8798 0.0997 -0.3214
C 2.5476 1.5081 1.2613
O 0.3639 -2.2781 0.8169
H -0.8223 -0.3253 2.0416
H 4.0659 1.6670 2.7143
C 1.7650 0.6814 0.2920
H -2.9356 0.8896 1.4213
H -1.4399 -1.1770 -3.1869
H -1.2761 -3.8223 0.6289
H 2.2025 2.2966 -1.1272
H 2.2771 2.5586 1.3253
F -1.4260 1.5789 3.6786
H 0.0884 1.8320 0.2049
F -0.2919 2.8901 2.3480
F 0.6512 -3.2469 -2.2491
O -1.3905 -3.2652 -0.1527
H 0.5124 1.3407 3.2943
C -2.6145 -0.2033 -1.6087
S 0.2812 1.1845 -2.0585
C -0.4175 -2.3413 -0.0962

Structure: C=C[C@@H]1CS[C@@]23[C@H](CC[C@@]2(C(=O)O)C(F)(F)F)C[C@H](C(F)F)[C@@H]13